Calculated positions (Å), relaxed molecules. Atoms in the order of the SMILES, hydrogens last

Positions:
C1 -1.281 3.310 0.603
C2 -0.706 2.615 -0.375
C3 0.010 1.311 -0.198
N4 -0.080 0.790 1.135
C5 0.994 0.241 1.776
C6 0.701 -0.351 3.130
O7 2.110 0.227 1.288
S8 -0.681 0.166 -1.452
C9 0.530 -1.088 -1.342
C10 0.533 -2.282 -1.944
C11 -0.524 -2.828 -2.837
F12 -1.480 -1.940 -3.121
F13 -0.005 -3.242 -4.001
F14 -1.125 -3.894 -2.288
H15 -1.256 2.977 1.631
H16 -1.775 4.247 0.394
H17 -0.734 2.984 -1.393
H18 1.072 1.426 -0.416
H19 -0.997 0.645 1.520
H20 1.453 0.001 3.831
H21 0.789 -1.433 3.058
H22 -0.291 -0.100 3.500
H23 1.373 -0.835 -0.709
H24 1.366 -2.950 -1.789

Bonds of each atom but hydrogen, with their lengths:
C1: C2 1.330, H15 1.081, H16 1.080
C2: C1 1.330, C3 1.498, H17 1.083
C3: C2 1.498, N4 1.434, S8 1.833, H18 1.090
N4: C3 1.434, C5 1.366, H19 1.005
C5: N4 1.366, C6 1.507, O7 1.218
C6: C5 1.507, H20 1.087, H21 1.088, H22 1.088
O7: C5 1.218
S8: C3 1.833, C9 1.747
C9: S8 1.747, C10 1.337, H23 1.084
C10: C9 1.337, C11 1.488, H24 1.079
C11: C10 1.488, F12 1.335, F13 1.340, F14 1.341
F12: C11 1.335
F13: C11 1.340
F14: C11 1.341

Double bonds: C1=C2, C5=O7, C9=C10

SMILES: C=C[C@@H](NC(C)=O)S/C=C\C(F)(F)F


Positions:
C1 -0.031 -3.755 -2.630
O2 0.051 -2.398 -3.022
O3 -1.281 -1.856 -2.784
C4 -1.051 -0.627 -2.161
C5 -0.534 -0.776 -0.743
O6 -0.501 -1.797 -0.111
O7 -0.137 0.418 -0.283
C8 0.358 0.419 1.069
C9 0.683 1.846 1.453
C10 -0.564 2.718 1.448
C11 1.349 1.847 2.824
H12 -0.252 -3.833 -1.569
H13 0.954 -4.161 -2.849
H14 -0.783 -4.278 -3.221
H15 -2.019 -0.127 -2.132
H16 -0.358 -0.013 -2.736
H17 1.238 -0.222 1.115
H18 -0.405 -0.003 1.724
H19 1.390 2.234 0.716
H20 -0.316 3.746 1.709
H21 -1.044 2.720 0.471
H22 -1.285 2.350 2.182
H23 1.606 2.861 3.124
H24 0.674 1.438 3.578
H25 2.261 1.250 2.828

Bonds of each atom but hydrogen, with their lengths:
C1: O2 1.415, H12 1.087, H13 1.088, H14 1.090
O2: C1 1.415, O3 1.458
O3: O2 1.458, C4 1.397
C4: O3 1.397, C5 1.517, H15 1.090, H16 1.090
C5: C4 1.517, O6 1.201, O7 1.340
O6: C5 1.201
O7: C5 1.340, C8 1.440
C8: O7 1.440, C9 1.513, H17 1.090, H18 1.091
C9: C8 1.513, C10 1.522, C11 1.524, H19 1.093
C10: C9 1.522, H20 1.089, H21 1.089, H22 1.093
C11: C9 1.524, H23 1.088, H24 1.092, H25 1.090

Double bond: C5=O6

SMILES: COOCC(=O)OCC(C)C


Positions:
C1 1.466 0.850 -1.576
S2 0.273 -0.309 -0.993
O3 -1.004 0.041 -1.554
O4 0.788 -1.638 -1.164
C5 0.231 0.014 0.792
O6 -0.019 1.358 1.041
C7 -0.764 -0.944 1.447
S8 -2.484 -0.377 1.360
H9 1.131 1.852 -1.333
H10 2.428 0.626 -1.123
H11 1.510 0.703 -2.653
H12 1.241 -0.219 1.132
H13 -0.983 1.460 1.055
H14 -0.541 -0.993 2.511
H15 -0.661 -1.941 1.028
H16 -2.611 -0.482 0.031

Bonds of each atom but hydrogen, with their lengths:
C1: S2 1.763, H9 1.084, H10 1.087, H11 1.088
S2: C1 1.763, O3 1.438, O4 1.436, C5 1.814
O3: S2 1.438
O4: S2 1.436
C5: S2 1.814, O6 1.390, C7 1.529, H12 1.091
O6: C5 1.390, H13 0.969
C7: C5 1.529, S8 1.813, H14 1.088, H15 1.086
S8: C7 1.813, H16 1.339

Double bonds: S2=O3, S2=O4

SMILES: CS(=O)(=O)[C@@H](O)CS


Positions:
C1 0.939 2.205 -0.251
S2 0.510 1.172 -1.668
C3 0.762 -0.426 -0.906
C4 -0.159 -1.565 -1.244
C5 -0.300 -1.050 -0.062
C6 -1.029 -0.938 1.197
O7 -0.879 -0.045 1.990
O8 -1.898 -1.950 1.366
H9 0.795 3.239 -0.557
H10 0.292 1.977 0.592
H11 1.980 2.061 0.027
H12 1.803 -0.646 -0.685
H13 -0.478 -2.245 -2.011
H14 -2.339 -1.789 2.211

Bonds of each atom but hydrogen, with their lengths:
C1: S2 1.805, H9 1.088, H10 1.087, H11 1.087
S2: C1 1.805, C3 1.788
C3: S2 1.788, C4 1.503, C5 1.493, H12 1.087
C4: C3 1.503, C5 1.297, H13 1.074
C5: C3 1.493, C4 1.297, C6 1.459
C6: C5 1.459, O7 1.204, O8 1.345
O7: C6 1.204
O8: C6 1.345, H14 0.967

Double bonds: C4=C5, C6=O7

SMILES: CS[C@@H]1C=C1C(=O)O